## Bond strengths of CP(C)CC(=O)NCCc1ccccc1, calculated (isolated molecules, 298.15 K, from a machine-learned potential, ±0.03 eV)

| bond | radicals formed | bond dissociation enthalpy (eV) |
| --- | --- | --- |
| C-P | [CH3] (methyl radical) + C[P]CC(=O)NCCc1ccccc1 | 3.247 |
| C-P | C[P]C + [CH2]C(=O)NCCc1ccccc1 | 3.098 |
| C-C | [CH2]P(C)C + O=[C]NCCc1ccccc1 | 3.677 |
| C-N | CP(C)C[C]=O + [NH]CCc1ccccc1 | 4.258 |
| C-N | CP(C)CC([NH])=O + [CH2]Cc1ccccc1 | 4.260 |
| C-C | [CH2]NC(=O)CP(C)C + [CH2]c1ccccc1 (benzyl radical) | 3.164 |
| C-C | [CH2]CNC(=O)CP(C)C + [c]1ccccc1 (phenyl radical) | 4.554 |
| C-H | [CH2]P(C)CC(=O)NCCc1ccccc1 + [H] (hydrogen atom) | 4.196 |
| C-H | CP(C)[CH]C(=O)NCCc1ccccc1 + [H] (hydrogen atom) | 4.017 |
| N-H | CP(C)CC(=O)[N]CCc1ccccc1 + [H] (hydrogen atom) | 4.694 |
| C-H | CP(C)CC(=O)N[CH]Cc1ccccc1 + [H] (hydrogen atom) | 4.029 |
| C-H | CP(C)CC(=O)NC[CH]c1ccccc1 + [H] (hydrogen atom) | 3.853 |
| C-H | CP(C)CC(=O)NCCc1[c]cccc1 + [H] (hydrogen atom) | 4.871 |
| C-H | CP(C)CC(=O)NCCc1c[c]ccc1 + [H] (hydrogen atom) | 4.876 |
| C-H | CP(C)CC(=O)NCCc1cc[c]cc1 + [H] (hydrogen atom) | 4.891 |